# Calculated heats of reaction (gas phase, 298.15 K, machine-learned potential, ±0.03 eV)

reaction                                                                                                       heat of reaction (eV)  ΔG (eV)  log10 K
CC(C)(C)C1CCC(c2ccccc2)C1 + ClCl (chlorine) → CC(C)(C)C1CCC(c2ccc(Cl)cc2)C1 + Cl (hydrogen chloride)           -1.291                 -1.244   21.0
CC(C)(C)C1CCC(c2ccccc2)C1 + ClCl (chlorine) → CC(C)(C)C1CCC(Cl)(c2ccccc2)C1 + Cl (hydrogen chloride)           -1.400                 -1.346   22.7
CC(C)(C)C1CCC(c2ccccc2)C1 + ClCl (chlorine) → CC(C)(C)C1CCC(c2cccc(Cl)c2)C1 + Cl (hydrogen chloride)           -1.290                 -1.244   21.0
CC(C)(C)C1CCC(c2ccccc2)C1 + C (methane) → CC (ethane) + CC(C)C1CCC(c2ccccc2)C1                                 0.171                  0.103    -1.7
OOCCCc1ccccc1 + ClCl (chlorine) → OOCCCc1cccc(Cl)c1 + Cl (hydrogen chloride)                                   -1.273                 -1.250   21.1
OOCCCc1ccccc1 + O[N+](=O)[O-] (nitric acid) → O=[N+]([O-])c1ccccc1CCCOO + O (water)                            -1.286                 -1.194   20.2
OOCCCc1ccccc1 + C (methane) → CCOO + CCc1ccccc1 (ethylbenzene)                                                 0.162                  0.009    -0.2
OOCCCc1ccccc1 + [H][H] (hydrogen) → OCCCc1ccccc1 + O (water)                                                   -3.238                 -3.365   56.9
O=C(OCCl)c1cccc(Cc2ccccc2)c1 + O (water) → O=C(O)c1cccc(Cc2ccccc2)c1 + OCCl                                    0.031                  -0.050   0.8
O=C(OCCl)c1cccc(Cc2ccccc2)c1 + C (methane) → Cc1cccc(C(=O)OCCl)c1 + Cc1ccccc1 (toluene)                        0.170                  -0.026   0.4
O=C(OCCl)c1cccc(Cc2ccccc2)c1 + C (methane) → Cc1cccc(Cc2ccccc2)c1 + O=COCCl                                    0.534                  0.365    -6.2
O=C(OCCl)c1cccc(Cc2ccccc2)c1 + ClCl (chlorine) → O=C(OCCl)c1cccc(C(Cl)c2ccccc2)c1 + Cl (hydrogen chloride)     -1.140                 -1.124   19.0
N#Cc1cnc([N+](=O)[O-])cn1 + O[N+](=O)[O-] (nitric acid) → N#Cc1ncc([N+](=O)[O-])nc1[N+](=O)[O-] + O (water)    -0.726                 -0.680   11.5
N#Cc1cnc([N+](=O)[O-])cn1 + ClCl (chlorine) → N#Cc1cnc([N+](=O)[O-])c(Cl)n1 + Cl (hydrogen chloride)           -1.054                 -1.041   17.6
N#Cc1cnc([N+](=O)[O-])cn1 + ClCl (chlorine) → N#Cc1ncc([N+](=O)[O-])nc1Cl + Cl (hydrogen chloride)             -1.169                 -1.143   19.3
N#Cc1cnc([N+](=O)[O-])cn1 + O[N+](=O)[O-] (nitric acid) → N#Cc1cnc([N+](=O)[O-])c([N+](=O)[O-])n1 + O (water)  -0.697                 -0.640   10.8
CCc1nnc(SC)o1 + ClCl (chlorine) → CSc1nnc(C(C)Cl)o1 + Cl (hydrogen chloride)                                   -1.166                 -1.130   19.1
CCc1nnc(SC)o1 + ClCl (chlorine) → CCc1nnc(SCCl)o1 + Cl (hydrogen chloride)                                     -1.053                 -1.018   17.2
CCc1nnc(SC)o1 + OO (hydrogen peroxide) → CCc1nnc(S(C)=O)o1 + O (water)                                         -1.868                 -1.809   30.6
CCc1nnc(SC)o1 + C (methane) → CC (ethane) + CSc1nnc(C)o1                                                       0.101                  0.066    -1.1
C#Cc1ncccc1C + ClCl (chlorine) → C#Cc1ncc(Cl)cc1C + Cl (hydrogen chloride)                                     -1.239                 -1.220   20.6
C#Cc1ncccc1C + [H][H] (hydrogen) → C=Cc1ncccc1C                                                                -1.838                 -1.445   24.4
C#Cc1ncccc1C + C (methane) → C#C (acetylene) + Cc1cccnc1C                                                      0.238                  0.234    -3.9
C#Cc1ncccc1C + ClCl (chlorine) → C#Cc1ncccc1CCl + Cl (hydrogen chloride)                                       -1.125                 -1.097   18.5
O=C[SiH2]OCOc1ccccc1 + C#N (hydrogen cyanide) → N#CC(O)[SiH2]OCOc1ccccc1                                       -0.887                 -0.364   6.1
O=C[SiH2]OCOc1ccccc1 + CO (methanol) → COC(O)[SiH2]OCOc1ccccc1                                                 -0.648                 -0.059   1.0
O=C[SiH2]OCOc1ccccc1 + ClCl (chlorine) → O=C[SiH2]OC(Cl)Oc1ccccc1 + Cl (hydrogen chloride)                     -1.325                 -1.280   21.6
O=C[SiH2]OCOc1ccccc1 + OO (hydrogen peroxide) → O=C(O)[SiH2]OCOc1ccccc1 + O (water)                            -3.972                 -3.892   65.8
C=CC(NC=CCC#N)C1CO1 + C (methane) → C#N (hydrogen cyanide) + C=CC(NC=CCC)C1CO1                                 0.475                  0.422    -7.1
C=CC(NC=CCC#N)C1CO1 + ClCl (chlorine) → C=CC(NC=CCC#N)C1(Cl)CO1 + Cl (hydrogen chloride)                       -1.307                 -1.286   21.7
C=CC(NC=CCC#N)C1CO1 + Cl (hydrogen chloride) → CC(Cl)C(NC=CCC#N)C1CO1                                          -0.785                 -0.308   5.2
C=CC(NC=CCC#N)C1CO1 + BrBr (bromine) → N#CCC=CNC(C(Br)CBr)C1CO1                                                -1.251                 -0.728   12.3